**Bonds broken and formed (calculated, gas phase, 298.15 K, bond dissociation enthalpies in kcal/mol, ±0.6 kcal/mol)**

Cc1cc(N)cc(S)c1 + bromine, BrBr → Cc1cc(S)cc(Br)c1 + NBr; broken C-N in Cc1cc(N)cc(S)c1 104.1, Br-Br in bromine, BrBr 46.0; formed C-Br in Cc1cc(S)cc(Br)c1 81.9, N-Br in NBr 52.1; ΔH 150.1 - 134.0 = 16.1 kcal/mol

OC1CCN(Cc2ccccc2)CC1 + hydrogen bromide, Br → BrCc1ccccc1 + OC1CCNCC1; broken C-N in OC1CCN(Cc2ccccc2)CC1 69.8, Br-H in hydrogen bromide, Br 87.2; formed C-Br in BrCc1ccccc1 58.5, N-H in OC1CCNCC1 95.4; ΔH 157.0 - 153.9 = 3.1 kcal/mol

C=C(C)C(O)C(=O)CCC(=O)O + water, O → O=C(O)CCC(=O)C(O)O + propene, C=CC; broken C-C in C=C(C)C(O)C(=O)CCC(=O)O 81.3, O-H in water, O 118.6; formed C-O in O=C(O)CCC(=O)C(O)O 82.9, C-H in propene, C=CC 107.6; ΔH 199.9 - 190.5 = 9.4 kcal/mol